**Calculated enthalpies of homolysis (isolated molecules, 298.15 K, some bonds left out, machine-learned potential, ±3 kJ/mol)**

**CC(=O)NCc1cccc(C(CN)C(CF)n2cnnn2)c1**

bond	radicals formed	enthalpy of homolysis (kJ/mol)
C-C	CC(=O)NCc1cccc([CH]C(CF)n2cnnn2)c1 + [CH2]N	308.2
C-C	CC(=O)NCc1cccc([CH]CN)c1 + FC[CH]n1cnnn1	336.0
C-H	CC(=O)N[CH]c1cccc(C(CN)C(CF)n2cnnn2)c1 + [H]	361.9
C-N	CC([NH])=O + [CH2]c1cccc(C(CN)C(CF)n2cnnn2)c1	362.1
C-N	[CH2]C(c1cccc(CNC(C)=O)c1)C(CF)n1cnnn1 + [NH2]	364.6
C-C	CC(=O)NCc1cccc(C([CH]n2cnnn2)CN)c1 + [CH2]F	365.4
C-C	[CH3] + NCC(c1cccc(CN[C]=O)c1)C(CF)n1cnnn1	378.7
C-H	CC(=O)NCc1cccc(C([CH]N)C(CF)n2cnnn2)c1 + [H]	381.8
C-H	CC(=O)NCc1cccc([C](CN)C(CF)n2cnnn2)c1 + [H]	399.7
C-H	CC(=O)NCc1cccc(C(CN)[C](CF)n2cnnn2)c1 + [H]	410.4
C-H	[CH2]C(=O)NCc1cccc(C(CN)C(CF)n2cnnn2)c1 + [H]	416.8
C-C	[CH2]NC(C)=O + NCC(c1c[c]ccc1)C(CF)n1cnnn1	417.1
N-H	CC(=O)NCc1cccc(C(C[NH])C(CF)n2cnnn2)c1 + [H]	417.1
C-H	CC(=O)NCc1cccc(C(CN)C([CH]F)n2cnnn2)c1 + [H]	418.1
C-N	C[C]=O + [NH]Cc1cccc(C(CN)C(CF)n2cnnn2)c1	421.3
C-N	CC(=O)NCc1cccc(C([CH]CF)CN)c1 + C1=NN=N[N]1	433.4
C-C	CC(=O)NCc1c[c]ccc1 + NC[CH]C(CF)n1cnnn1	444.6
N-H	CC(=O)[N]Cc1cccc(C(CN)C(CF)n2cnnn2)c1 + [H]	458.5
C-H	CC(=O)NCc1cc[c]c(C(CN)C(CF)n2cnnn2)c1 + [H]	465.2
C-H	CC(=O)NCc1[c]c(C(CN)C(CF)n2cnnn2)ccc1 + [H]	469.7
C-F	[CH2]C(C(CN)c1cccc(CNC(C)=O)c1)n1cnnn1 + [F]	469.8
C-H	CC(=O)NCc1c[c]cc(C(CN)C(CF)n2cnnn2)c1 + [H]	471.5
C-H	CC(=O)NCc1[c]ccc(C(CN)C(CF)n2cnnn2)c1 + [H]	471.6
C-H	CC(=O)NCc1cccc(C(CN)C(CF)n2[c]nnn2)c1 + [H]	506.4

**CC(=O)Nc1[nH]ccc1O**

bond	radicals formed	enthalpy of homolysis (kJ/mol)
C-N	C[C]=O + [NH]c1[nH]ccc1O	292.0
O-H	CC(=O)Nc1[nH]ccc1[O] + [H]	297.9
N-H	CC(=O)[N]c1[nH]ccc1O + [H]	305.2
N-H	CC(=O)NC1=C(O)C=C[N]1 + [H]	317.0
C-C	[CH3] + O=[C]Nc1[nH]ccc1O	379.2
C-O	CC(=O)Nc1[c]cc[nH]1 + [OH]	474.2
C-N	CC([NH])=O + Oc1[c][nH]cc1	481.5
C-H	CC(=O)Nc1[nH][c]cc1O + [H]	501.1
C-H	CC(=O)Nc1[nH]c[c]c1O + [H]	502.1

**CC(=O)Nc1[nH]ccc1[Si](C)(C)CNO**

bond	radicals formed	enthalpy of homolysis (kJ/mol)
N-O	CC(=O)Nc1[nH]ccc1[Si](C)(C)C[NH] + [OH]	243.9
C-N	[CH2][Si](C)(C)c1cc[nH]c1NC(C)=O + [NH]O	285.5
O-H	CC(=O)Nc1[nH]ccc1[Si](C)(C)CN[O] + [H]	299.9
C-N	C[C]=O + C[Si](C)(CNO)c1cc[nH]c1[NH]	328.4
N-H	CC(=O)Nc1[nH]ccc1[Si](C)(C)C[N]O + [H]	336.6
N-H	CC(=O)[N]c1[nH]ccc1[Si](C)(C)CNO + [H]	354.9
C-Si	CC(=O)Nc1[nH]ccc1[Si](C)C + [CH2]NO	361.7
C-Si	CC(=O)Nc1[nH]ccc1[Si](C)CNO + [CH3]	370.6
N-H	CC(=O)NC1=C([Si](C)(C)CNO)C=C[N]1 + [H]	371.8
C-H	CC(=O)Nc1[nH]ccc1[Si](C)(C)[CH]NO + [H]	374.3
C-C	[CH3] + C[Si](C)(CNO)c1cc[nH]c1N[C]=O	379.7
C-H	[CH2]C(=O)Nc1[nH]ccc1[Si](C)(C)CNO + [H]	404.9
C-H	[CH2][Si](C)(CNO)c1cc[nH]c1NC(C)=O + [H]	415.0
C-H	CC(=O)Nc1[nH][c]cc1[Si](C)(C)CNO + [H]	492.5
C-Si	CC(=O)Nc1[c]cc[nH]1 + C[Si](C)CNO	493.8
C-H	CC(=O)Nc1[nH]c[c]c1[Si](C)(C)CNO + [H]	496.3
C-N	CC([NH])=O + C[Si](C)(CNO)c1[c][nH]cc1	511.0

**CC(=O)Nc1c(B(O)O)ccc2ncncc12**

bond	radicals formed	enthalpy of homolysis (kJ/mol)
C-N	C[C]=O + [NH]c1c(B(O)O)ccc2ncncc12	323.2
C-C	[CH3] + O=[C]Nc1c(B(O)O)ccc2ncncc12	370.6
N-H	CC(=O)[N]c1c(B(O)O)ccc2ncncc12 + [H]	400.5
C-H	[CH2]C(=O)Nc1c(B(O)O)ccc2ncncc12 + [H]	410.2
C-H	CC(=O)Nc1c(B(O)O)ccc2ncn[c]c12 + [H]	434.1
C-N	CC([NH])=O + OB(O)c1[c]c2cncnc2cc1	453.1
C-H	CC(=O)Nc1c(B(O)O)ccc2n[c]ncc12 + [H]	453.7
O-H	CC(=O)Nc1c(B([O])O)ccc2ncncc12 + [H]	466.4
C-H	CC(=O)Nc1c(B(O)O)[c]cc2ncncc12 + [H]	470.8
C-H	CC(=O)Nc1c(B(O)O)c[c]c2ncncc12 + [H]	482.6
C-B	CC(=O)Nc1[c]ccc2ncncc12 + O[B]O	488.8
B-O	CC(=O)Nc1c([B]O)ccc2ncncc12 + [OH]	613.3

**CC(=O)Nc1c(Br)cnc(N(C)C)c1C(C)(C)C**

bond	radicals formed	enthalpy of homolysis (kJ/mol)
C-N	C[N]c1ncc(Br)c(NC(C)=O)c1C(C)(C)C + [CH3]	287.1
C-C	C[C](C)c1c(N(C)C)ncc(Br)c1NC(C)=O + [CH3]	288.0
C-C	CC(=O)Nc1[c]c(N(C)C)ncc1Br + C[C](C)C	327.6
C-N	C[C]=O + CN(C)c1ncc(Br)c([NH])c1C(C)(C)C	342.0
C-Br	CC(=O)Nc1[c]cnc(N(C)C)c1C(C)(C)C + [Br]	346.4
C-N	CC(=O)Nc1c(C(C)(C)C)[c]ncc1Br + C[N]C	356.4
C-C	[CH3] + CN(C)c1ncc(Br)c(N[C]=O)c1C(C)(C)C	374.9
C-H	[CH2]N(C)c1ncc(Br)c(NC(C)=O)c1C(C)(C)C + [H]	392.6
C-H	[CH2]C(=O)Nc1c(Br)cnc(N(C)C)c1C(C)(C)C + [H]	410.7
N-H	CC(=O)[N]c1c(Br)cnc(N(C)C)c1C(C)(C)C + [H]	417.4
C-N	CC([NH])=O + CN(C)c1ncc(Br)[c]c1C(C)(C)C	417.8
C-H	[CH2]C(C)(C)c1c(N(C)C)ncc(Br)c1NC(C)=O + [H]	417.8
C-H	CC(=O)Nc1c(Br)[c]nc(N(C)C)c1C(C)(C)C + [H]	452.1

**CC(=O)Nc1c(CN)ccnc1OC(F)(F)F**

bond	radicals formed	enthalpy of homolysis (kJ/mol)
C-N	[CH2]c1ccnc(OC(F)(F)F)c1NC(C)=O + [NH2]	319.5
C-O	CC(=O)Nc1c(CN)ccnc1[O] + F[C](F)F	333.7
C-H	CC(=O)Nc1c([CH]N)ccnc1OC(F)(F)F + [H]	338.6
C-N	C[C]=O + [NH]c1c(CN)ccnc1OC(F)(F)F	339.4
C-C	[CH3] + NCc1ccnc(OC(F)(F)F)c1N[C]=O	376.2
C-C	CC(=O)Nc1[c]ccnc1OC(F)(F)F + [CH2]N	401.2
C-H	[CH2]C(=O)Nc1c(CN)ccnc1OC(F)(F)F + [H]	410.9
N-H	CC(=O)[N]c1c(CN)ccnc1OC(F)(F)F + [H]	415.7
N-H	CC(=O)Nc1c(C[NH])ccnc1OC(F)(F)F + [H]	418.4
C-O	CC(=O)Nc1[c]nccc1CN + [O]C(F)(F)F	452.7
C-H	CC(=O)Nc1c(CN)c[c]nc1OC(F)(F)F + [H]	459.7
C-N	CC([NH])=O + NCc1[c]c(OC(F)(F)F)ncc1	467.1
C-H	CC(=O)Nc1c(CN)[c]cnc1OC(F)(F)F + [H]	478.1
C-F	CC(=O)Nc1c(CN)ccnc1O[C](F)F + [F]	529.4

**CC(=O)Nc1c(COc2ncc[nH]2)[nH]c(Br)c1C(C)(C)C**

bond	radicals formed	enthalpy of homolysis (kJ/mol)
C-O	[CH2]c1[nH]c(Br)c(C(C)(C)C)c1NC(C)=O + [O]c1ncc[nH]1	197.6
C-C	C[C](C)c1c(Br)[nH]c(COc2ncc[nH]2)c1NC(C)=O + [CH3]	322.4
C-N	C[C]=O + CC(C)(C)c1c(Br)[nH]c(COc2ncc[nH]2)c1[NH]	332.1
C-Br	CC(=O)Nc1c(C(C)(C)C)[c][nH]c1COc1ncc[nH]1 + [Br]	348.2
N-H	CC(=O)Nc1c(COC2=NC=C[N]2)[nH]c(Br)c1C(C)(C)C + [H]	371.6
C-C	[CH3] + CC(C)(C)c1c(Br)[nH]c(COc2ncc[nH]2)c1N[C]=O	374.3
N-H	CC(=O)NC1=C(COc2ncc[nH]2)[N]C(Br)=C1C(C)(C)C + [H]	379.5
N-H	CC(=O)[N]c1c(COc2ncc[nH]2)[nH]c(Br)c1C(C)(C)C + [H]	381.1
C-H	CC(=O)Nc1c([CH]Oc2ncc[nH]2)[nH]c(Br)c1C(C)(C)C + [H]	381.2
C-H	[CH2]C(=O)Nc1c(COc2ncc[nH]2)[nH]c(Br)c1C(C)(C)C + [H]	413.3
C-H	[CH2]C(C)(C)c1c(Br)[nH]c(COc2ncc[nH]2)c1NC(C)=O + [H]	424.5
C-C	CC(=O)Nc1[c]c(Br)[nH]c1COc1ncc[nH]1 + C[C](C)C	442.8
C-N	CC([NH])=O + CC(C)(C)c1[c]c(COc2ncc[nH]2)[nH]c1Br	468.9
C-O	CC(=O)Nc1c(C[O])[nH]c(Br)c1C(C)(C)C + [c]1ncc[nH]1	481.9
C-C	CC(=O)Nc1[c][nH]c(Br)c1C(C)(C)C + [CH2]Oc1ncc[nH]1	485.7
C-H	CC(=O)Nc1c(COc2n[c]c[nH]2)[nH]c(Br)c1C(C)(C)C + [H]	496.9
C-H	CC(=O)Nc1c(COc2nc[c][nH]2)[nH]c(Br)c1C(C)(C)C + [H]	507.5